Conformers (computed, isolated molecules, atoms numbered as in the SMILES, hydrogens last, ±0.1 kcal/mol)

O=C(Nc1ccco1)N[C@@H]1CCN[C@H]2NCSCC[C@@H]2C1:

conformer: shape, energy above the lowest (kcal/mol)
1: O1-C2-N3-C4 7°; C2-N3-C4-C5 -9°; O1-C2-N9-C10 -178°; C2-N9-C10-C11 75°; hydrogen bond N3-H···N13 1.87 Å, 0.00
2: O1-C2-N3-C4 170°; C2-N3-C4-C5 -27°; O1-C2-N9-C10 13°; C2-N9-C10-C11 -153°, 0.08
3: O1-C2-N3-C4 161°; C2-N3-C4-C5 -118°; O1-C2-N9-C10 8°; C2-N9-C10-C11 -157°, 1.83
4: O1-C2-N3-C4 3°; C2-N3-C4-C5 -2°; O1-C2-N9-C10 11°; C2-N9-C10-C11 -161°, 1.85
5: O1-C2-N3-C4 -1°; C2-N3-C4-C5 3°; O1-C2-N9-C10 -156°; C2-N9-C10-C11 -171°, 4.31

O=C(Nc1ccco1)N[C@@H]1N[C@@H](O)[C@@H]2CCNC[C@@H]12:

1: O1-C2-N3-C4 -159°; C2-N3-C4-C5 119°; O1-C2-N9-C10 -3°; C2-N9-C10-N11 61°; N11-C12-O13-H28 40°; C12 on C14 equatorial; C10 on C19 equatorial, 0.00
2: O1-C2-N3-C4 -5°; C2-N3-C4-C5 91°; O1-C2-N9-C10 148°; C2-N9-C10-N11 65°; N11-C12-O13-H28 -89°; C12 on C14 equatorial; C10 on C19 equatorial; hydrogen bond N3-H···N11 2.00 Å, 1.51
3: O1-C2-N3-C4 0°; C2-N3-C4-C5 -3°; O1-C2-N9-C10 5°; C2-N9-C10-N11 55°; N11-C12-O13-H28 -45°; C12 on C14 equatorial; C10 on C19 equatorial; hydrogen bond N11-H···O1 2.24 Å, 1.62
4: O1-C2-N3-C4 -176°; C2-N3-C4-C5 -47°; O1-C2-N9-C10 16°; C2-N9-C10-N11 53°; N11-C12-O13-H28 -78°; C12 on C14 equatorial; C10 on C19 equatorial, 2.02
5: O1-C2-N3-C4 0°; C2-N3-C4-C5 0°; O1-C2-N9-C10 -148°; C2-N9-C10-N11 -165°; N11-C12-O13-H28 40°; C12 on C14 equatorial; C10 on C19 equatorial, 3.00

O=C(Nc1ccco1)N[C@@H]1N[C@@H](O)[C@@H]2CCNC[C@H]12:

1: O1-C2-N3-C4 -164°; C2-N3-C4-C5 116°; O1-C2-N9-C10 -10°; C2-N9-C10-N11 -75°; N11-C12-O13-H28 -82°; C12 on C14 axial; C10 on C19 equatorial, 0.00
2: O1-C2-N3-C4 166°; C2-N3-C4-C5 90°; O1-C2-N9-C10 7°; C2-N9-C10-N11 -166°; N11-C12-O13-H28 -88°; C12 on C14 axial; C10 on C19 equatorial, 0.24
3: O1-C2-N3-C4 -2°; C2-N3-C4-C5 3°; O1-C2-N9-C10 -156°; C2-N9-C10-N11 -76°; N11-C12-O13-H28 -56°; C12 on C14 axial; C10 on C19 equatorial; hydrogen bond N3-H···N11 2.11 Å, 0.70
4: O1-C2-N3-C4 -3°; C2-N3-C4-C5 3°; O1-C2-N9-C10 -158°; C2-N9-C10-N11 177°; N11-C12-O13-H28 73°; C12 on C14 axial; C10 on C19 equatorial, 2.80
5: O1-C2-N3-C4 -2°; C2-N3-C4-C5 6°; O1-C2-N9-C10 -11°; C2-N9-C10-N11 -179°; N11-C12-O13-H28 -50°; C12 on C14 axial; C10 on C19 equatorial, 3.80